Enthalpies of isomers, computed (gas phase, 298.15 K)

**C12H11F3O3 (±1.2 kJ/mol)**

isomer                            enthalpy above the lowest of these (kJ/mol)
O=C(O)C/C=C/OCc1ccc(C(F)(F)F)cc1  0
O=C(O)C/C=C\OCc1ccc(C(F)(F)F)cc1  0

**C10H16O2 (±0.9 kJ/mol)**

isomer                            enthalpy above the lowest of these (kJ/mol)
C=C[C@@H]1C[C@@H](C(C)(C)C)OC1=O  4
C=C[C@@H]1C[C@H](C(C)(C)C)OC1=O   0

**C15H27NS2 (±1.2 kJ/mol)**

isomer                                                   enthalpy above the lowest of these (kJ/mol)
CS[C@@H]1CC[C@@H]2SC[C@@H]3C[C@H](C)CCC[C@H]3[C@@H]2N1   19
CS[C@@H]1CC[C@@H]2SC[C@@H]3C[C@H](C)CCC[C@H]3[C@H]2N1    17
CS[C@@H]1CC[C@@H]2SC[C@@H]3C[C@H](C)CCC[C@@H]3[C@@H]2N1  16
CS[C@@H]1CC[C@@H]2SC[C@H]3C[C@@H](C)CCC[C@@H]3[C@H]2N1   0

**C10H18N4O3S (±3 kJ/mol)**

isomer                                          enthalpy above the lowest of these (kJ/mol)
C[C@]1(COCSc2nnon2)CC[C@H](NO)CC1               351
C=CN([C@@H](CO)C(C)(C)C)S(=O)(=O)c1cnn[nH]1     145
NC[C@@H]1C[C@H](Oc2cn[nH]c2)CC[C@H]1S(N)(=O)=O  0

**C9H8ClNO (±0.9 kJ/mol)**

isomer                 enthalpy above the lowest of these (kJ/mol)
O=CC/N=C\c1ccc(Cl)cc1  24
O=CC/N=C/c1ccc(Cl)cc1  0

**C13H17NO (±1 kJ/mol)**

isomer                     enthalpy above the lowest of these (kJ/mol)
CN(C)CC(=O)/C=C\Cc1ccccc1  8
CN(C)CC(=O)/C=C/Cc1ccccc1  0

**C18H28N4O2 (±1.4 kJ/mol)**

isomer                                                       enthalpy above the lowest of these (kJ/mol)
Nc1nc(OC[C@@H]2CCCN2)c(/N=C\[C@@H]2CC[C@@H]3CCCC[C@@H]32)o1  21
Nc1nc(OC[C@@H]2CCCN2)c(/N=C/[C@H]2CC[C@H]3CCCC[C@H]32)o1     4
Nc1nc(OC[C@@H]2CCCN2)c(/N=C/[C@@H]2CC[C@H]3CCCC[C@@H]32)o1   3
Nc1nc(OC[C@@H]2CCCN2)c(/N=C/[C@H]2CC[C@H]3CCCC[C@@H]32)o1    0

**C7H8F3NO2 (±1 kJ/mol)**

isomer                      enthalpy above the lowest of these (kJ/mol)
CC(=O)C/C=N/C(=O)CC(F)(F)F  1
CC(=O)C/C=N\C(=O)CC(F)(F)F  0